Computed electron affinities of radicals (gas phase, 298.15 K, machine-learned potential, ±1.9 kJ/mol):

| radical | anion | electron affinity (kJ/mol) |
| --- | --- | --- |
| C[N+]([O-])=CCC[O] | C[N+]([O-])=CCC[O-] | 214.9 |
| C[N+]([O-])=C[CH]C(=O)O | C[N+]([O-])=C[CH-]C(=O)O | 220.5 |
| C[N+]([O-])=CC([NH])=O | C[N+]([O-])=CC([NH-])=O | 328.6 |
| C[N+]([O-])=CCC([O])=O | C[N+]([O-])=CCC(=O)[O-] | 359.0 |